## Calculated enthalpies of homolysis (isolated molecules, 298.15 K, some bonds left out, from a machine-learned potential, ±0.6 kcal/mol)

### Cc1c[nH]c(C#N)n1

bond: radicals formed; enthalpy of homolysis (kcal/mol)
- C-C: [CH3] (methyl radical) + N#Cc1n[c]c[nH]1; 110.7
- C-C: Cc1c[nH][c]n1 + [C]#N; 135.0
- C-H: [CH2]c1c[nH]c(C#N)n1 + [H] (hydrogen atom); 92.1
- C-H: Cc1[c][nH]c(C#N)n1 + [H] (hydrogen atom); 120.7

### CB(C)C[SiH3]

- C-B: C[B]C + [CH2][SiH3]; 104.7
- C-Si: [CH2]B(C)C + [SiH3]; 84.8
- C-H: [CH2]B(C)C[SiH3] + [H] (hydrogen atom); 96.1
- C-H: CB(C)[CH][SiH3] + [H] (hydrogen atom); 97.9
- Si-H: CB(C)C[SiH2] + [H] (hydrogen atom); 90.9

### CC(=O)OCSCOC(C)=O

- C-C: [CH3] (methyl radical) + CC(=O)OCSCO[C]=O; 94.6
- C-O: C[C]=O (acetyl radical) + CC(=O)OCSC[O]; 97.8
- C-O: CC([O])=O + [CH2]SCOC(C)=O; 81.6
- C-S: [CH2]OC(C)=O + CC(=O)OC[S]; 72.6
- C-H: [CH2]C(=O)OCSCOC(C)=O + [H] (hydrogen atom); 98.9
- C-H: CC(=O)O[CH]SCOC(C)=O + [H] (hydrogen atom); 95.3

### CC(=O)Nc1ccc(-c2ccc(C)cc2)cc1

- C-C: [CH3] (methyl radical) + Cc1ccc(-c2ccc(N[C]=O)cc2)cc1; 87.8
- C-N: C[C]=O (acetyl radical) + Cc1ccc(-c2ccc([NH])cc2)cc1; 81.6
- C-N: CC([NH])=O + Cc1ccc(-c2cc[c]cc2)cc1; 109.9
- C-C: CC(=O)Nc1cc[c]cc1 + Cc1cc[c]cc1; 119.1
- C-C: CC(=O)Nc1ccc(-c2cc[c]cc2)cc1 + [CH3] (methyl radical); 103.5
- C-H: [CH2]C(=O)Nc1ccc(-c2ccc(C)cc2)cc1 + [H] (hydrogen atom); 97.8
- N-H: CC(=O)[N]c1ccc(-c2ccc(C)cc2)cc1 + [H] (hydrogen atom); 94.6
- C-H: CC(=O)Nc1[c]cc(-c2ccc(C)cc2)cc1 + [H] (hydrogen atom); 112.8
- C-H: CC(=O)Nc1c[c]c(-c2ccc(C)cc2)cc1 + [H] (hydrogen atom); 112.4
- C-H: CC(=O)Nc1ccc(-c2[c]cc(C)cc2)cc1 + [H] (hydrogen atom); 112.2
- C-H: CC(=O)Nc1ccc(-c2c[c]c(C)cc2)cc1 + [H] (hydrogen atom); 112.4
- C-H: [CH2]c1ccc(-c2ccc(NC(C)=O)cc2)cc1 + [H] (hydrogen atom); 88.7

### O=C(O)C1COC(C(F)(F)F)C1

- C-O: O=[C]C1COC(C(F)(F)F)C1 + [OH] (hydroxyl radical); 110.0
- C-C: O=[C]O + FC(F)(F)C1C[CH]CO1; 90.8
- C-C: O=C(O)C1C[CH]OC1 + F[C](F)F; 95.3
- C-F: O=C(O)C1COC([C](F)F)C1 + [F] (fluorine atom); 128.2
- O-H: [O]C(=O)C1COC(C(F)(F)F)C1 + [H] (hydrogen atom); 110.5
- C-H: O=C(O)[C]1COC(C(F)(F)F)C1 + [H] (hydrogen atom); 91.8
- C-H: O=C(O)C1[CH]OC(C(F)(F)F)C1 + [H] (hydrogen atom); 95.1
- C-H: O=C(O)C1CO[C](C(F)(F)F)C1 + [H] (hydrogen atom); 96.1
- C-H: O=C(O)C1[CH]C(C(F)(F)F)OC1 + [H] (hydrogen atom); 101.2

### O=C1C(c2ccc([N+](=O)[O-])cc2)CCC1C1CC1

- C-C: O=C1[CH]CCC1C1CC1 + O=[N+]([O-])c1cc[c]cc1; 94.6
- C-C: O=C1[CH]CCC1c1ccc([N+](=O)[O-])cc1 + [CH]1CC1; 90.2
- C-H: O=C1[C](c2ccc([N+](=O)[O-])cc2)CCC1C1CC1 + [H] (hydrogen atom); 79.8
- C-H: O=C1C(c2[c]cc([N+](=O)[O-])cc2)CCC1C1CC1 + [H] (hydrogen atom); 112.3
- C-H: O=C1C(c2c[c]c([N+](=O)[O-])cc2)CCC1C1CC1 + [H] (hydrogen atom); 115.3
- C-H: O=C1C(c2ccc([N+](=O)[O-])cc2)[CH]CC1C1CC1 + [H] (hydrogen atom); 98.3
- C-H: O=C1C(c2ccc([N+](=O)[O-])cc2)C[CH]C1C1CC1 + [H] (hydrogen atom); 100.1
- C-H: O=C1[C](C2CC2)CCC1c1ccc([N+](=O)[O-])cc1 + [H] (hydrogen atom); 83.4
- C-H: O=C1C([C]2CC2)CCC1c1ccc([N+](=O)[O-])cc1 + [H] (hydrogen atom); 105.1
- C-H: O=C1C(c2ccc([N+](=O)[O-])cc2)CCC1C1[CH]C1 + [H] (hydrogen atom); 108.7
- C-N: O=C1C(c2cc[c]cc2)CCC1C1CC1 + O=[N+][O-]; 74.6

### N#Cc1cccc(CCC(=O)O)c1

- C-C: [C]#N + O=C(O)CCc1c[c]ccc1; 134.0
- C-C: N#Cc1c[c]ccc1 + [CH2]CC(=O)O; 104.1
- C-C: [CH2]c1cccc(C#N)c1 + [CH2]C(=O)O; 74.8
- C-C: [CH2]Cc1cccc(C#N)c1 + O=[C]O; 93.7
- C-O: N#Cc1cccc(CC[C]=O)c1 + [OH] (hydroxyl radical); 110.1
- C-H: N#Cc1[c]ccc(CCC(=O)O)c1 + [H] (hydrogen atom); 114.7
- C-H: N#Cc1c[c]cc(CCC(=O)O)c1 + [H] (hydrogen atom); 113.3
- C-H: N#Cc1cc[c]c(CCC(=O)O)c1 + [H] (hydrogen atom); 112.9
- C-H: N#Cc1cccc([CH]CC(=O)O)c1 + [H] (hydrogen atom); 89.0
- C-H: N#Cc1cccc(C[CH]C(=O)O)c1 + [H] (hydrogen atom); 94.5
- O-H: N#Cc1cccc(CCC([O])=O)c1 + [H] (hydrogen atom); 110.4
- C-H: N#Cc1[c]c(CCC(=O)O)ccc1 + [H] (hydrogen atom); 114.1

### N#Cc1ccc2cccc(F)c2c1

- C-C: [C]#N + Fc1cccc2cc[c]cc12; 133.5
- C-F: N#Cc1ccc2ccc[c]c2c1 + [F] (fluorine atom); 126.4
- C-H: N#Cc1[c]cc2cccc(F)c2c1 + [H] (hydrogen atom); 114.8
- C-H: N#Cc1c[c]c2cccc(F)c2c1 + [H] (hydrogen atom); 113.9
- C-H: N#Cc1ccc2[c]ccc(F)c2c1 + [H] (hydrogen atom); 114.3
- C-H: N#Cc1ccc2c[c]cc(F)c2c1 + [H] (hydrogen atom); 113.3
- C-H: N#Cc1ccc2cc[c]c(F)c2c1 + [H] (hydrogen atom); 115.8
- C-H: N#Cc1[c]c2c(F)cccc2cc1 + [H] (hydrogen atom); 115.9